Electron affinities of radicals (computed, isolated molecules, 298.15 K, ±2 kJ/mol)

radical	anion	electron affinity (kJ/mol)
[NH]Cc1ccc(-c2ccccc2)cc1	[NH-]Cc1ccc(-c2ccccc2)cc1	105
[NH]Cc1ccc(C(N)=O)cc1	[NH-]Cc1ccc(C(N)=O)cc1	121
N#C[CH]c1ccc(C#N)cc1	N#C[CH-]c1ccc(C#N)cc1	259
[NH]C(=O)c1ccc(CN)cc1	[NH-]C(=O)c1ccc(CN)cc1	298
[NH]C(=O)c1ccc(-c2ccccc2)cc1	[NH-]C(=O)c1ccc(-c2ccccc2)cc1	301
[NH]C(=O)c1ccc(OP(=O)(O)O)cc1	[NH-]C(=O)c1ccc(OP(=O)(O)O)cc1	319
NC(=O)c1ccc(OP([O])(=O)O)cc1	NC(=O)c1ccc(OP(=O)([O-])O)cc1	469